Proton affinities (calculated, gas phase, 298.15 K, ±0.5 kcal/mol)

O=[N+]([O-])c1ncccn1:

ion formed,atom,proton affinity (kcal/mol)
O=[N+]([O-])c1nccc[nH+]1,N,200.5

OB(O)c1ccncn1:

ion formed,atom,proton affinity (kcal/mol)
OB(O)c1ccnc[nH+]1,N,218.4
OB(O)c1cc[nH+]cn1,N,213.7

OB(O)c1nccc(-c2ccc(Cl)cc2)n1:

ion formed,atom,proton affinity (kcal/mol)
OB(O)c1nc(-c2ccc(Cl)cc2)cc[nH+]1,N,225.7
OB(O)c1nccc(-c2ccc(Cl)cc2)[nH+]1,N,224.8

OB(O)c1nccc(Cc2ccccc2)n1:

ion formed,atom,proton affinity (kcal/mol)
OB(O)c1nccc(Cc2ccccc2)[nH+]1,N,228.7
OB(O)c1nc(Cc2ccccc2)cc[nH+]1,N,226.3

OB(O)c1ncccn1:

ion formed,atom,proton affinity (kcal/mol)
OB(O)c1nccc[nH+]1,N,219.7

OCCc1ncccn1:

ion formed,atom,proton affinity (kcal/mol)
OCCc1nccc[nH+]1,N,224.5

OCc1ccnc(S)n1:

ion formed,atom,proton affinity (kcal/mol)
OCc1ccnc(S)[nH+]1,N,219.1
OCc1cc[nH+]c(S)n1,N,216.9
OCc1ccnc([SH2+])n1,S,185.0

OCc1nccc(C(F)(F)F)n1:

ion formed,atom,proton affinity (kcal/mol)
OCc1nc(C(F)(F)F)cc[nH+]1,N,212.5
OCc1nccc(C(F)(F)F)[nH+]1,N,210.9

OCc1ncccn1:

ion formed,atom,proton affinity (kcal/mol)
OCc1nccc[nH+]1,N,220.0

Oc1ccnc(-c2ccncc2)n1:

ion formed,atom,proton affinity (kcal/mol)
Oc1ccnc(-c2cc[nH+]cc2)n1,N,228.1
Oc1cc[nH+]c(-c2ccncc2)n1,N,217.0
Oc1ccnc(-c2ccncc2)[nH+]1,N,209.5
[OH2+]c1ccnc(-c2ccncc2)n1,O,166.0

Oc1ccnc(S)n1:

ion formed,atom,proton affinity (kcal/mol)
Oc1cc[nH+]c(S)n1,N,217.1
Oc1ccnc(S)[nH+]1,N,209.4
Oc1ccnc([SH2+])n1,S,182.9
[OH2+]c1ccnc(S)n1,O,166.7

Oc1nccc(-c2ccncc2)n1:

ion formed,atom,proton affinity (kcal/mol)
Oc1nccc(-c2cc[nH+]cc2)n1,N,224.5
Oc1nc(-c2ccncc2)cc[nH+]1,N,216.7
Oc1nccc(-c2ccncc2)[nH+]1,N,215.5
[OH2+]c1nccc(-c2ccncc2)n1,O,175.3